Heats of reaction, computed (gas phase, 298.15 K, ±0.03 eV):

reaction                                                                               reaction enthalpy (eV)  Gibbs energy of reaction (eV)  log10 K
CSc1nn[nH]c1C(N)=O + ClCl (chlorine) -> NC(=O)c1[nH]nnc1SCCl + Cl (hydrogen chloride)  -1.165                  -1.122                         19.0
CSc1nn[nH]c1C(N)=O + O (water) -> CSc1nn[nH]c1C(=O)O + N (ammonia)                     0.170                   0.176                          -3.0
[SiH3]C1C=CNC=C1 + O (water) -> OC1CC([SiH3])C=CN1                                     -0.445                  0.059                          -1.0
[SiH3]C1C=CNC=C1 + Br (hydrogen bromide) -> [SiH3]C1C=CNCC1Br                          -0.492                  0.000                          0.0